# Computed reaction enthalpies from bond strengths (isolated molecules, 298.15 K, bond dissociation enthalpies in kJ/mol, ±1.8 kJ/mol)

C#CC(O)S + Cl -> OC(S)Cl + C#C
Broken: C-C in C#CC(O)S 480, Cl-H in Cl 431
Formed: C-Cl in OC(S)Cl 326, C-H in C#C 557
ΔH = 911 - 883 = 28 kJ/mol